## Geometry, computed (gas phase, Å, at the energy minimum)

19
C7H11Cl
C -2.040 -1.124 1.110
C -0.449 0.771 1.635
H 1.638 -1.328 -2.340
H -2.915 -0.490 1.265
H -2.287 -1.878 0.366
H 0.537 1.161 1.414
H 2.484 -1.227 -0.806
C 2.024 -0.630 -1.595
C 0.914 0.217 -1.040
H 0.122 2.157 -0.743
C 0.945 1.554 -1.102
H -0.556 -1.378 -1.063
H 2.792 -0.017 -2.062
Cl -1.578 2.176 1.573
H -0.495 0.415 2.661
H 1.792 2.066 -1.537
H -1.833 -1.624 2.058
C -0.868 -0.296 0.680
C -0.226 -0.525 -0.476
SMILES: C=C(C)/C=C(/C)CCl

27
C11H9F3O4
H 1.147 0.840 5.485
C -0.620 -1.605 -2.999
F -1.216 -3.476 -4.853
C 1.116 1.334 4.525
F -3.093 -3.900 -3.873
H 1.094 3.311 5.357
C 1.068 1.220 2.138
C 1.043 2.602 2.042
H -1.693 -0.203 -1.689
O 1.124 0.429 0.989
H 1.030 4.430 3.153
C 1.106 0.573 3.360
O -1.746 -2.510 -2.914
C 1.087 2.721 4.452
H 0.689 -2.769 -3.780
C 0.031 0.435 0.182
C 1.051 3.352 3.212
H -0.727 -1.039 -3.928
H 1.128 -0.507 3.390
C 0.251 -0.482 -0.960
H 1.011 3.075 1.073
H 1.210 -0.966 -1.054
O -0.958 1.083 0.384
O 0.575 -2.293 -2.955
C -2.200 -2.959 -4.090
F -2.767 -1.997 -4.824
C -0.740 -0.699 -1.821
SMILES: O=C(/C=C/[C@@H](O)OC(F)(F)F)Oc1ccccc1

27
C11H9F3O4
O 1.081 2.988 0.148
C 1.285 -3.211 0.352
H 2.304 -4.934 -0.410
C -0.248 2.115 2.007
C 1.551 -4.185 -0.606
H -0.660 -3.226 -2.988
C -0.117 -3.224 -2.054
H -0.097 4.111 1.274
C -0.394 -2.248 -1.105
F -2.188 4.901 0.386
H 1.065 -4.945 -2.551
C 0.318 -2.260 0.083
C -1.744 4.020 -0.524
H -1.139 -1.487 -1.282
H 1.154 2.063 -0.144
O 0.788 0.347 -0.195
F -2.765 3.673 -1.288
H -0.577 2.562 2.936
C 0.291 -0.038 0.837
O -1.254 2.911 0.050
O 0.025 -1.334 1.091
C -0.103 0.785 1.997
C -0.070 3.100 0.874
H -0.321 0.227 2.896
F -0.853 4.665 -1.273
C 0.853 -4.190 -1.808
H 1.813 -3.186 1.294
SMILES: O=C(/C=C\[C@@H](O)OC(F)(F)F)Oc1ccccc1

19
C5H11NO2
H 0.257 2.613 -1.316
H -0.849 1.837 0.809
H -1.191 -1.126 1.173
C -0.755 2.206 -1.316
H 2.308 -1.430 0.079
C 0.011 0.121 -0.109
N -0.262 -0.730 -1.295
O 2.144 -1.595 1.011
H 0.508 -2.693 0.376
C -0.967 1.283 -0.124
H 1.044 0.469 -0.177
H -0.901 1.671 -2.254
C -0.158 -0.773 1.119
H -1.982 0.882 -0.132
H -1.452 3.041 -1.296
H 0.697 -2.470 2.109
C 0.784 -1.969 1.146
O 0.740 -1.189 -1.797
H 0.024 -0.148 1.994
SMILES: CC[C@@H](CCO)N=O

26
C8H16FN
H 2.917 0.266 -0.882
H 2.000 1.660 -0.325
C 1.083 0.472 2.029
C 2.054 0.569 -0.289
H -1.501 -2.087 0.116
H 3.182 0.632 1.550
N -1.739 -0.086 -0.467
C -2.167 0.671 -1.628
H -0.125 -1.212 1.484
H -1.550 0.490 -2.521
C 2.279 0.166 1.153
H 0.991 1.560 2.097
H -1.243 -1.820 -1.619
C 0.767 -0.035 -0.844
C -0.432 0.350 0.029
H 0.868 -1.122 -0.868
H 0.620 0.300 -1.872
H -3.192 0.398 -1.875
H -0.485 1.445 0.056
H -2.874 -1.761 -0.936
F 2.508 -1.217 1.191
C -1.831 -1.509 -0.743
H 1.272 0.099 3.036
C -0.201 -0.124 1.460
H -1.058 0.159 2.071
H -2.142 1.737 -1.403
SMILES: CN(C)[C@H]1CC[C@@H](F)CC1